Reaction thermochemistry, computed (isolated molecules, 298.15 K, ±0.019 to 0.04 eV)

reaction	type	heat of reaction (eV)	ΔG (eV)
Fc1ccc(C2=NOCC2)cc1 + chlorine, ClCl -> Fc1ccc(C2=NOCC2)cc1Cl + hydrogen chloride, Cl	chlorination of the aromatic ring	-1.148	-1.124
Fc1ccc(C2=NOCC2)cc1 + nitric acid, O[N+](=O)[O-] -> O=[N+]([O-])c1cc(F)ccc1C1=NOCC1 + water, O	nitration of the aromatic ring with nitric acid	-1.027	-0.950
OCC1C=C1c1ccc(Cl)cc1 + bromine, BrBr -> OCC1C(Br)C1(Br)c1ccc(Cl)cc1	addition of bromine to the C=C bond	-1.939	-1.393
OCC1C=C1c1ccc(Cl)cc1 + chlorine, ClCl -> OCC1C=C1c1ccc(Cl)cc1Cl + hydrogen chloride, Cl	chlorination of the aromatic ring	-1.239	-1.209
COc1nnccc1O + chlorine, ClCl -> COc1nncc(Cl)c1O + hydrogen chloride, Cl	chlorination of the aromatic ring	-1.156	-1.137
COc1nnccc1O + nitric acid, O[N+](=O)[O-] -> COc1nncc([N+](=O)[O-])c1O + water, O	nitration of the aromatic ring with nitric acid	-1.121	-1.045
CC(C)CS + methane, C -> propane, CCC + CCS	exchange of groups with methane	0.197	0.118
CC(C)CS + methane, C -> ethane, CC + CCCS	exchange of groups with methane	0.190	0.138
N#Cc1ccc(CCO)cc1 + nitric acid, O[N+](=O)[O-] -> N#Cc1ccc(CCO)cc1[N+](=O)[O-] + water, O	nitration of the aromatic ring with nitric acid	-1.028	-0.963
N#Cc1ccc(CCO)cc1 + chlorine, ClCl -> N#Cc1ccc(CC(O)Cl)cc1 + hydrogen chloride, Cl	chlorination of a saturated carbon	-1.460	-1.415
C=CN1CCC(N)CC1=O + chlorine, ClCl -> C=CN1C(=O)CC(N)CC1Cl + hydrogen chloride, Cl	chlorination of a saturated carbon	-1.349	-1.315
C=CN1CCC(N)CC1=O + water, O -> CC(O)N1CCC(N)CC1=O	addition of water to the C=C bond	-0.580	-0.076
CC(C)(C)c1cccc(C(=O)OCC#N)c1 + water, O -> CC(C)(C)c1cccc(C(=O)O)c1 + N#CCO	hydrolysis of the C(=O)-O bond	0.115	0.043
CC(C)(C)c1cccc(C(=O)OCC#N)c1 + methane, C -> acetonitrile, CC#N + COC(=O)c1cccc(C(C)(C)C)c1	exchange of groups with methane	-0.106	-0.168
CSCNC(=O)C(N)C(C)=O + water, O -> CC(=O)C(N)C(=O)O + CSCN	hydrolysis of the C(=O)-N bond	0.351	0.273
CSCNC(=O)C(N)C(C)=O + water, O -> CSCNC(=O)C(N)C(C)(O)O	hydration of the carbonyl group	-0.271	0.251